Conformers (computed, isolated molecules, atoms numbered as in the SMILES, hydrogens last, from a machine-learned potential, ±0.1 kcal/mol)

N#CC[C@H](O)[C@H](O)c1ccccc1

conformer: shape, relative energy (kcal/mol)
1: C2-C3-C4-O5 -179°; C3-C4-O5-H17 -173°; C3-C4-C6-O7 174°; C4-C6-O7-H19 -171°; C4-C6-C8-C9 -103°; hydrogen bond O5-H···O7 2.19 Å, 0.00
2: C2-C3-C4-O5 65°; C3-C4-O5-H17 -176°; C3-C4-C6-O7 -61°; C4-C6-O7-H19 178°; C4-C6-C8-C9 78°, 0.89
3: C2-C3-C4-O5 70°; C3-C4-O5-H17 -96°; C3-C4-C6-O7 79°; C4-C6-O7-H19 -68°; C4-C6-C8-C9 -68°; hydrogen bond O5-H···O7 2.12 Å, 0.91
4: C2-C3-C4-O5 -67°; C3-C4-O5-H17 174°; C3-C4-C6-O7 -62°; C4-C6-O7-H19 -172°; C4-C6-C8-C9 77°, 1.68

N#CC[C@H](O)[C@@H](O)c1ccccc1

1: C2-C3-C4-O5 69°; C3-C4-O5-H17 -168°; C3-C4-C6-O7 178°; C4-C6-O7-H19 -174°; C4-C6-C8-C9 103°; hydrogen bond O5-H···O7 2.18 Å, 0.00
2: C2-C3-C4-O5 -57°; C3-C4-O5-H17 67°; C3-C4-C6-O7 179°; C4-C6-O7-H19 -47°; C4-C6-C8-C9 -75°; hydrogen bond O7-H···O5 2.19 Å, 1.01
3: C2-C3-C4-O5 -173°; C3-C4-O5-H17 -79°; C3-C4-C6-O7 68°; C4-C6-O7-H19 172°; C4-C6-C8-C9 -85°; hydrogen bond O5-H···O7 2.17 Å, 1.47
4: C2-C3-C4-O5 -161°; C3-C4-O5-H17 -168°; C3-C4-C6-O7 174°; C4-C6-O7-H19 177°; C4-C6-C8-C9 -69°; hydrogen bond O5-H···O7 2.16 Å, 1.70
5: C2-C3-C4-O5 63°; C3-C4-O5-H17 73°; C3-C4-C6-O7 -179°; C4-C6-O7-H19 -50°; C4-C6-C8-C9 -78°; hydrogen bond O7-H···O5 2.21 Å, 2.27

c1cncc(Oc2ccnnn2)c1

1: C4-C5-O6-C7 -120°; C5-O6-C7-C8 -179°, 0.00
2: C4-C5-O6-C7 74°; C5-O6-C7-C8 -174°, 0.25
3: C4-C5-O6-C7 -86°; C5-O6-C7-C8 -3°, 2.10

19
c1cncc(Oc2ccnnn2)c1 conformer 1, 0.00 kcal/mol
C 2.39 0.82 1.48
C 3.08 1.55 0.51
N 2.78 1.53 -0.79
C 1.76 0.76 -1.16
C 1.02 0.00 -0.27
O 0.04 -0.84 -0.79
C -1.24 -0.65 -0.42
C -2.19 -1.53 -0.94
C -3.47 -1.27 -0.54
N -3.78 -0.26 0.30
N -2.83 0.52 0.74
N -1.56 0.34 0.39
C 1.34 0.02 1.08
H 2.68 0.88 2.51
H 3.91 2.19 0.79
H 1.51 0.73 -2.22
H -1.92 -2.33 -1.61
H -4.31 -1.87 -0.86
H 0.77 -0.56 1.79

19
c1cncc(Oc2ccnnn2)c1 conformer 2, 0.25 kcal/mol
C -2.13 -0.88 2.12
C -3.03 -1.17 1.10
N -2.68 -1.28 -0.19
C -1.39 -1.09 -0.49
C -0.44 -0.79 0.47
O 0.90 -0.69 0.11
C 1.29 0.41 -0.57
C 2.60 0.46 -1.04
C 2.91 1.61 -1.71
N 2.03 2.61 -1.90
N 0.82 2.49 -1.42
N 0.43 1.40 -0.75
C -0.79 -0.69 1.80
H -2.47 -0.81 3.14
H -4.07 -1.33 1.32
H -1.11 -1.18 -1.53
H 3.29 -0.36 -0.88
H 3.89 1.77 -2.14
H -0.05 -0.46 2.55

19
c1cncc(Oc2ccnnn2)c1 conformer 3, 2.10 kcal/mol
C -0.39 2.69 0.88
C -1.07 2.23 2.00
N -1.65 1.03 2.07
C -1.56 0.24 1.00
C -0.89 0.62 -0.15
O -0.87 -0.23 -1.24
C 0.08 -1.19 -1.27
C 1.08 -1.34 -0.32
C 1.94 -2.39 -0.58
N 1.82 -3.19 -1.64
N 0.84 -2.97 -2.49
N -0.03 -1.99 -2.33
C -0.29 1.86 -0.23
H 0.06 3.67 0.88
H -1.16 2.85 2.88
H -2.04 -0.73 1.06
H 1.18 -0.70 0.54
H 2.76 -2.61 0.08
H 0.23 2.16 -1.13